**Computed electron affinities of radicals (gas phase, 298.15 K, ±3 kJ/mol)**

| radical | anion | electron affinity (kJ/mol) |
| --- | --- | --- |
| [N-]=[N+]=N[CH]C(=O)NCCc1ccccc1 | [N-]=[N+]=N[CH-]C(=O)NCCc1ccccc1 | 176.3 |
| [N-]=[N+]=NCC(=O)[N]CCc1ccccc1 | [N-]=[N+]=NCC(=O)[N-]CCc1ccccc1 | 316.7 |